**Computed reaction enthalpies from bond strengths (gas phase, 298.15 K, bond dissociation enthalpies in kJ/mol, from a machine-learned potential, ±2 kJ/mol)**

CC(CC(F)(F)F)[N+](=O)[O-] + hydrogen fluoride, F -> fluoromethane, CF + O=[N+]([O-])CCC(F)(F)F
Broken: C-C in CC(CC(F)(F)F)[N+](=O)[O-] 372, F-H in hydrogen fluoride, F 570
Formed: C-F in fluoromethane, CF 461, C-H in O=[N+]([O-])CCC(F)(F)F 408
ΔH = 942 - 869 = 73 kJ/mol